Calculated positions (Å) and forces (eV/Å, ±0.009), distorted molecules. Atoms in the order of the SMILES, hydrogens last

# C#C[C@@H](C=C)C[C@H](C=C)CO

Energy above the relaxed shape: 0.430 eV

atom x y z Fx Fy Fz
C1 1.030 2.911 -0.923 -1.540 -4.957 4.638
C2 0.753 2.019 -0.094 1.157 2.664 -2.707
C3 0.485 0.940 0.857 -0.370 0.808 -0.131
C4 -0.111 1.486 2.133 -0.209 -0.647 0.587
C5 -0.432 2.749 2.413 0.250 -0.830 -0.156
C6 -0.437 -0.119 0.256 -0.634 0.516 -0.253
C7 0.014 -0.702 -1.068 1.847 0.705 0.646
C8 -0.872 -1.690 -1.625 -2.790 -3.227 -0.616
C9 -1.930 -2.298 -0.989 0.981 0.737 -0.854
C10 1.421 -1.332 -0.907 0.607 -0.283 -0.664
O11 1.484 -2.327 0.118 -0.597 0.065 -0.392
H12 1.226 3.606 -1.611 0.613 2.216 -2.104
H13 1.416 0.458 1.116 0.429 -0.095 0.082
H14 -0.292 0.692 2.869 0.065 0.393 -0.121
H15 -0.276 3.500 1.681 0.130 0.672 -0.478
H16 -0.827 3.038 3.363 -0.209 -0.005 0.323
H17 -0.526 -0.890 1.004 -0.185 -0.409 0.186
H18 -1.418 0.341 0.096 0.018 -0.110 0.197
H19 0.122 0.096 -1.801 0.141 0.244 -0.016
H20 -0.664 -2.131 -2.640 0.076 0.820 0.999
H21 -2.533 -3.068 -1.478 0.387 0.311 0.079
H22 -2.264 -1.993 -0.006 0.091 0.019 0.031
H23 1.746 -1.777 -1.883 -0.290 0.317 0.606
H24 2.174 -0.568 -0.653 -0.410 -0.321 0.006
H25 0.773 -2.968 -0.067 0.441 0.396 0.111

# C#CCO/C=C/CC

Energy above the relaxed shape: 0.879 eV

atom x y z Fx Fy Fz
C1 -3.134 -0.084 0.194 5.378 -4.232 -5.360
C2 -2.313 -0.728 -0.623 -8.593 6.788 8.641
C3 -1.502 -1.391 -1.466 2.634 -2.353 -2.744
O4 -0.581 -0.550 -2.133 0.371 0.139 -0.321
C5 0.445 -0.060 -1.382 -0.017 -0.022 -0.002
C6 0.680 -0.250 -0.083 0.012 -0.014 0.021
C7 1.859 0.368 0.606 0.006 0.013 -0.008
C8 1.437 1.327 1.715 0.018 0.001 -0.018
H9 -3.787 0.436 0.849 -0.047 0.043 0.053
H10 -2.094 -1.852 -2.253 0.091 -0.170 -0.172
H11 -0.969 -2.178 -0.927 0.164 -0.199 -0.105
H12 1.101 0.539 -1.998 -0.003 0.012 -0.008
H13 -0.004 -0.822 0.531 0.006 0.010 -0.004
H14 2.472 0.894 -0.128 -0.003 -0.006 0.010
H15 2.488 -0.417 1.032 0.004 -0.008 0.004
H16 0.823 0.815 2.455 -0.014 -0.008 0.014
H17 0.849 2.149 1.308 -0.008 0.006 -0.002
H18 2.303 1.745 2.228 0.003 -0.002 -0.001

# O=[N+]([O-])c1cccc(/C=C/c2ccc(Cl)cc2)c1

Energy above the relaxed shape: 1.765 eV

atom x y z Fx Fy Fz
O1 -4.586 -1.232 -3.415 0.898 0.160 0.102
N2 -3.556 -1.379 -2.762 -0.387 -2.203 1.151
O3 -3.112 -2.521 -2.430 -0.347 2.203 -0.726
C4 -2.899 -0.193 -2.163 -1.663 0.438 -0.934
C5 -3.508 1.041 -2.464 0.836 0.995 0.660
C6 -2.895 2.219 -1.889 -1.197 -2.651 -1.115
C7 -1.781 2.103 -1.135 0.608 -2.091 0.062
C8 -1.247 0.808 -0.912 1.856 0.116 2.328
C9 -0.062 0.696 -0.033 1.384 1.248 2.184
C10 0.575 -0.435 0.454 -1.596 2.481 -2.373
C11 1.777 -0.432 1.213 1.299 -2.840 2.409
C12 2.338 -1.741 1.531 1.231 0.487 0.598
C13 3.479 -1.920 2.363 -1.024 4.630 -0.852
C14 4.081 -0.660 2.894 -0.353 -5.651 -0.404
Cl15 5.487 -0.853 3.883 -0.041 0.306 -0.100
C16 3.496 0.503 2.651 0.219 1.531 0.310
C17 2.369 0.616 1.895 -1.686 1.907 -2.369
C18 -1.820 -0.376 -1.307 -3.150 5.970 -2.779
H19 -4.417 1.141 -3.087 0.859 -0.365 0.492
H20 -3.315 3.153 -2.033 -0.898 1.582 -0.440
H21 -1.313 2.939 -0.691 0.462 0.679 0.326
H22 0.303 1.703 0.447 -0.673 -1.809 -1.240
H23 0.221 -1.357 0.043 0.071 -0.704 0.131
H24 1.903 -2.622 1.080 -0.119 -0.044 -0.051
H25 3.983 -2.824 2.493 0.420 -1.343 0.313
H26 3.975 1.352 3.045 0.248 1.159 0.413
H27 1.989 1.626 1.606 0.427 -0.744 0.770
H28 -1.498 -1.274 -1.203 2.316 -5.447 1.135

# CC(=O)CCC(=O)NC(C)=O

Energy above the relaxed shape: 7.520 eV

atom x y z Fx Fy Fz
C1 2.856 2.090 -0.672 -6.546 -9.309 12.634
C2 1.278 1.919 -0.173 0.678 0.310 -4.104
O3 0.502 2.137 -1.106 -0.097 -0.211 1.831
C4 0.785 1.297 1.199 5.770 9.027 -2.062
C5 -0.495 0.958 1.135 -6.731 -3.108 3.222
C6 -0.501 -0.374 0.437 3.142 -4.081 -2.253
O7 0.506 -1.115 -0.010 -3.397 4.276 2.186
N8 -1.707 -0.894 0.375 -1.820 -3.600 -2.458
C9 -2.371 -1.958 -0.472 17.472 0.393 -0.176
C10 -1.394 -2.931 -1.159 -1.638 3.247 -1.295
O11 -3.396 -2.270 -0.493 -16.288 -1.641 1.015
H12 3.069 0.862 -0.671 -0.509 2.396 -0.037
H13 2.961 2.221 -1.529 1.835 3.877 -13.142
H14 3.280 2.226 0.200 3.582 2.291 3.351
H15 1.584 0.759 1.403 2.754 -3.717 1.593
H16 0.861 2.178 1.843 0.445 0.164 0.289
H17 -0.831 0.797 2.346 0.405 -0.134 -3.200
H18 -1.233 1.749 0.799 1.068 -1.158 -0.211
H19 -2.444 -0.377 0.619 -3.021 3.044 1.786
H20 -0.710 -3.206 -0.504 3.348 -1.052 3.034
H21 -1.917 -3.792 -1.446 -0.901 -0.725 -1.010
H22 -0.892 -2.337 -1.892 0.446 -0.288 -0.990